Acidities (computed, gas phase, 298.15 K, from a machine-learned potential, ±2 kJ/mol):

CC#CCOC(=S)CCC#N

ion formed: atom, deprotonation enthalpy (kJ/mol)
CC#CCOC(=S)C[CH-]C#N: C, 1512

CC(=O)CCC(=S)OCC#N

CC(=O)[CH-]CC(=S)OCC#N: C, 1461
CC(=O)CCC(=S)O[CH-]C#N: C, 1480
[CH2-]C(=O)CCC(=S)OCC#N: C, 1484

CC(=O)CCOC(=S)C[Si](C)(C)C

CC(=O)[CH-]COC(=S)C[Si](C)(C)C: C, 1463
[CH2-]C(=O)CCOC(=S)C[Si](C)(C)C: C, 1493

CC(=O)CCOC(C)=S

[CH2-]C(=O)CCOC(C)=S: C, 1508

CC(=O)NCC(=S)OCc1ccc(C)cc1

CC(=O)[N-]CC(=S)OCc1ccc(C)cc1: N, 1471
[CH2-]C(=O)NCC(=S)OCc1ccc(C)cc1: C, 1540